# Car of single atoms of Br and K, K13Br13, calculated

Start (Å):
Br -9.77 0.10 0.05
K -6.90 0.01 -0.07
Br -3.97 -0.04 0.02
K -1.23 -0.05 0.06
Br 1.63 -0.03 0.05
K 4.49 -0.06 0.06
Br 7.38 0.01 -0.06
K 9.75 0.61 0.04
Br 9.65 3.46 0.03
K 7.36 3.91 0.00
Br 4.71 4.19 0.03
K 3.34 6.71 -0.07
Br 1.06 7.72 -0.11
K -1.64 7.78 0.04
Br -4.17 7.08 -0.09
K -5.47 4.57 0.10
Br -7.96 3.78 -0.05
K -9.73 2.79 -0.02
Br -3.09 -2.97 0.07
K -8.53 -2.96 0.00
Br -7.06 -5.27 0.04
K -4.45 -5.22 -0.06
Br 8.53 -2.84 -0.03
K 3.15 -2.87 0.07
Br 4.44 -5.28 0.06
K 7.16 -5.21 -0.03

Relaxed: K13Br13
Energy released: 1649 kJ/mol, ±2%

Heated to 2200 K, 1.5 ps at each temperature: K11Br10 and K2Br3


# Spring of single atoms of Mg, Mg25

Start (Å):
Mg 3.15 0.04 -0.02
Mg 2.44 1.91 0.45
Mg 0.85 2.95 0.84
Mg -1.02 2.85 1.33
Mg -2.68 1.71 1.64
Mg -3.10 -0.28 2.04
Mg -2.26 -2.03 2.64
Mg -0.62 -3.16 2.89
Mg 1.32 -2.70 3.34
Mg 2.82 -1.39 3.78
Mg 3.12 0.56 4.15
Mg 2.07 2.29 4.64
Mg 0.29 3.00 5.04
Mg -1.58 2.86 5.51
Mg -2.99 1.14 5.92
Mg -3.05 -0.80 6.43
Mg -1.89 -2.40 6.69
Mg -0.07 -3.09 7.08
Mg 1.81 -2.52 7.53
Mg 3.02 -0.92 7.99
Mg 2.90 1.07 8.39
Mg 1.78 2.72 8.82
Mg -0.26 3.20 9.31
Mg -1.98 2.34 9.63
Mg -3.07 0.60 10.05

Relaxed: Mg25
Energy released: 62.5 eV, ±2%

Relaxed positions (Å):
Mg (0.39, 0.13, 5.37); Mg (2.69, -0.66, 3.34); Mg (0.58, 1.54, 2.69); Mg (-1.28, 3.71, 3.31); Mg (-4.20, 3.16, 3.55); Mg (-5.20, 0.38, 2.98); Mg (-3.21, -1.92, 2.47); Mg (-0.17, -1.56, 2.68); Mg (1.25, -2.84, 5.04); Mg (4.30, -2.20, 5.34); Mg (5.39, 0.37, 4.25); Mg (3.11, 2.35, 4.00); Mg (0.61, 3.45, 5.48); Mg (-2.33, 2.96, 6.07); Mg (-5.00, 1.42, 5.78); Mg (-4.61, -1.59, 5.13); Mg (-1.73, -2.56, 5.01); Mg (-0.41, -2.00, 7.59); Mg (2.43, -1.12, 7.41); Mg (5.21, 0.01, 7.21); Mg (5.38, 2.73, 6.02); Mg (2.68, 1.82, 7.00); Mg (-0.24, 1.70, 7.87); Mg (-2.53, -0.04, 6.76); Mg (-2.14, 0.70, 3.75)

Heated to 2200 K, 1.5 ps at each temperature: Mg16 and 9 Mg